Vibrations (calculated, gas phase, harmonic):

**CC(C)(C)[C@]12C[C@H](S(N)(=O)=O)CC[C@H]1CCC[C@@H]2S(C)(=O)=O, C15H29NO4S2**

Frequencies (harmonic, cm-1): 41, 51, 55, 85, 115, 128, 136, 168, 186, 190, 202, 210, 231, 240, 253, 256, 264, 290, 298, 309, 319, 335, 348, 356, 359, 382, 387, 394, 422, 431, 450, 455, 475, 481, 495, 506, 520, 536, 550, 580, 598, 618, 641, 686, 752, 778, 799, 814, 855, 858, 872, 886, 901, 917, 931, 949, 951, 956, 966, 971, 978, 984, 997, 1041, 1047, 1056, 1059, 1074, 1091, 1111, 1116, 1122, 1143, 1161, 1164, 1170, 1198, 1216, 1228, 1236, 1247, 1250, 1271, 1284, 1290, 1301, 1312, 1336, 1347, 1352, 1355, 1355, 1372, 1375, 1377, 1388, 1392, 1402, 1404, 1410, 1412, 1420, 1441, 1459, 1471, 1486, 1494, 1497, 1499, 1503, 1505, 1507, 1512, 1519, 1525, 1534, 1545, 1595, 3030, 3034, 3039, 3040, 3044, 3046, 3048, 3049, 3054, 3062, 3064, 3065, 3073, 3079, 3083, 3105, 3106, 3108, 3112, 3116, 3120, 3147, 3157, 3162, 3167, 3178, 3187, 3532, 3642
Zero-point energy: 1171 kJ/mol
Entropy at 298.15 K (vibrations below 60 cm^-1 counted as 60): 633.8 J/(mol K)
Rotational constants (GHz): 0.339, 0.212, 0.186

**CC(C)(C)[C@]12C[C@H](S(N)(=O)=O)CC[C@@H]1CCC[C@H]2S(C)(=O)=O, C15H29NO4S2**

Frequencies (harmonic, cm-1): 44, 49, 64, 76, 98, 119, 122, 168, 185, 192, 207, 213, 220, 229, 242, 253, 265, 266, 283, 290, 298, 318, 328, 345, 350, 364, 382, 397, 424, 432, 447, 454, 479, 489, 496, 506, 519, 537, 549, 585, 587, 614, 675, 709, 738, 775, 795, 814, 833, 850, 876, 896, 904, 923, 934, 948, 952, 956, 964, 968, 975, 980, 1011, 1026, 1045, 1062, 1078, 1095, 1105, 1117, 1133, 1136, 1145, 1158, 1163, 1189, 1196, 1200, 1239, 1249, 1252, 1258, 1267, 1275, 1286, 1301, 1319, 1324, 1331, 1339, 1347, 1352, 1362, 1378, 1385, 1389, 1392, 1406, 1410, 1414, 1418, 1431, 1444, 1460, 1468, 1484, 1489, 1492, 1499, 1505, 1511, 1516, 1519, 1522, 1527, 1535, 1541, 1601, 3008, 3038, 3040, 3040, 3044, 3047, 3050, 3055, 3062, 3066, 3081, 3083, 3094, 3098, 3103, 3104, 3106, 3111, 3115, 3122, 3129, 3133, 3135, 3152, 3159, 3162, 3188, 3519, 3625
Zero-point energy: 1171 kJ/mol
Entropy at 298.15 K (vibrations below 60 cm^-1 counted as 60): 640.3 J/(mol K)
Rotational constants (GHz): 0.332, 0.230, 0.186

**CC(C)(C)[C@]12C[C@H](S(N)(=O)=O)CC[C@@H]1CCC[C@@H]2S(C)(=O)=O, C15H29NO4S2**

Frequencies (harmonic, cm-1): 48, 53, 59, 77, 113, 123, 141, 144, 181, 197, 206, 209, 222, 234, 238, 252, 261, 276, 288, 300, 316, 334, 346, 356, 368, 382, 389, 403, 414, 426, 440, 449, 461, 481, 491, 512, 521, 545, 559, 570, 591, 612, 637, 666, 745, 764, 783, 815, 835, 862, 875, 893, 902, 918, 932, 948, 952, 958, 967, 972, 978, 980, 1004, 1032, 1040, 1050, 1074, 1084, 1098, 1114, 1129, 1140, 1157, 1160, 1166, 1174, 1198, 1200, 1235, 1242, 1247, 1252, 1259, 1275, 1282, 1313, 1317, 1334, 1337, 1347, 1351, 1355, 1362, 1373, 1384, 1390, 1392, 1407, 1411, 1414, 1422, 1445, 1447, 1460, 1470, 1487, 1492, 1494, 1496, 1498, 1502, 1507, 1520, 1524, 1527, 1533, 1550, 1594, 2960, 3014, 3023, 3038, 3045, 3046, 3049, 3052, 3055, 3062, 3063, 3069, 3078, 3086, 3106, 3110, 3114, 3119, 3124, 3131, 3153, 3158, 3160, 3163, 3167, 3167, 3187, 3530, 3648
Zero-point energy: 1171 kJ/mol
Entropy at 298.15 K (vibrations below 60 cm^-1 counted as 60): 638.5 J/(mol K)
Rotational constants (GHz): 0.334, 0.215, 0.177

**CC(C)(C)[C@]12CC[C@](CO)(NCOB(O)Sc3nnns3)[C@H]1C2, C13H23BN4O3S2**

Frequencies (harmonic, cm-1): 12, 22, 34, 43, 50, 69, 75, 83, 137, 149, 152, 172, 180, 208, 231, 241, 252, 259, 273, 280, 289, 296, 308, 323, 343, 380, 384, 396, 418, 436, 451, 453, 472, 476, 479, 510, 540, 544, 560, 563, 591, 639, 664, 678, 693, 735, 741, 760, 821, 836, 898, 904, 925, 926, 938, 945, 950, 952, 959, 998, 1010, 1026, 1028, 1041, 1047, 1052, 1058, 1065, 1076, 1100, 1109, 1117, 1152, 1192, 1195, 1206, 1221, 1234, 1245, 1255, 1259, 1265, 1296, 1303, 1318, 1336, 1346, 1356, 1379, 1386, 1396, 1401, 1413, 1418, 1427, 1456, 1486, 1490, 1493, 1494, 1498, 1501, 1504, 1510, 1511, 1515, 1521, 1526, 1528, 3016, 3022, 3026, 3032, 3041, 3062, 3067, 3076, 3084, 3096, 3100, 3103, 3106, 3109, 3114, 3118, 3123, 3145, 3169, 3234, 3600, 3724, 3885
Zero-point energy: 986 kJ/mol
Entropy at 298.15 K (vibrations below 60 cm^-1 counted as 60): 679.8 J/(mol K)
Rotational constants (GHz): 0.433, 0.109, 0.099